Calculated heats of reaction (isolated molecules, 298.15 K, ±3 kJ/mol):

| reaction | type | reaction enthalpy (kJ/mol) |
| --- | --- | --- |
| C=CCOc1cccc(C2CC2)c1 + [H][H] → C=CCOc1cccc(C(C)C)c1 | opening of the three-membered ring with hydrogen | -152.8 |
| C=CCOc1cccc(C2CC2)c1 + [H][H] → C=CCOc1cccc(CCC)c1 | opening of the three-membered ring with hydrogen | -148.9 |
| C=CCOc1cccc(C2CC2)c1 + Br → BrCCCOc1cccc(C2CC2)c1 | addition of hydrogen bromide to the C=C bond | -74.7 |
| C=CCOc1cccc(C2CC2)c1 + O[N+](=O)[O-] → C=CCOc1cccc(C2CC2)c1[N+](=O)[O-] + O | nitration of the aromatic ring with nitric acid | -103.9 |
| C=CCOc1cccc(C2CC2)c1 + O → CC(O)COc1cccc(C2CC2)c1 | addition of water to the C=C bond | -62.6 |
| C=CCOc1cccc(C2CC2)c1 + BrBr → BrCC(Br)COc1cccc(C2CC2)c1 | addition of bromine to the C=C bond | -120.4 |
| C=CCOc1cccc(C2CC2)c1 + O → OCCCOc1cccc(C2CC2)c1 | addition of water to the C=C bond | -45.6 |
| C=CCOc1cccc(C2CC2)c1 + ClCl → C=CCOc1cc(Cl)cc(C2CC2)c1 + Cl | chlorination of the aromatic ring | -124.3 |